Conformers, computed (gas phase, atoms numbered as in the SMILES, hydrogens last, from a machine-learned potential, ±0.1 kcal/mol)

O=C(O)[C@@H]1CCN(Cc2ccccc2)C(=O)C1

conformer	shape	ΔE (kcal/mol)
1	O1-C2-O3-H18 0°; O1-C2-C4-C5 115°; C6-N7-C8-C9 -63°; N7-C8-C9-C10 -51°	0.00
2	O1-C2-O3-H18 1°; O1-C2-C4-C5 9°; C6-N7-C8-C9 70°; N7-C8-C9-C10 72°	0.15
3	O1-C2-O3-H18 0°; O1-C2-C4-C5 6°; C6-N7-C8-C9 -78°; N7-C8-C9-C10 -68°	0.24
4	O1-C2-O3-H18 0°; O1-C2-C4-C5 8°; C6-N7-C8-C9 -76°; N7-C8-C9-C10 119°	0.25
5	O1-C2-O3-H18 -1°; O1-C2-C4-C5 102°; C6-N7-C8-C9 -75°; N7-C8-C9-C10 -60°	0.34

O=C(O)[C@@H]1CCN(F)C(=O)C1

conformer	shape	ΔE (kcal/mol)
1	O1-C2-O3-H12 0°; O1-C2-C4-C5 109°	0.00
2	O1-C2-O3-H12 1°; O1-C2-C4-C5 -3°	0.42
3	O1-C2-O3-H12 0°; O1-C2-C4-C5 98°	0.51
4	O1-C2-O3-H12 0°; O1-C2-C4-C5 -110°	0.91
5	O1-C2-O3-H12 1°; O1-C2-C4-C5 -19°	2.27

O=C(O)[C@@H]1CCN(S)C(=O)C1

conformer	shape	ΔE (kcal/mol)
1	O1-C2-O3-H12 1°; O1-C2-C4-C5 8°; C6-N7-S8-H18 166°	0.00
2	O1-C2-O3-H12 1°; O1-C2-C4-C5 -13°; C6-N7-S8-H18 -171°	0.47
3	O1-C2-O3-H12 0°; O1-C2-C4-C5 -122°; C6-N7-S8-H18 167°	0.87
4	O1-C2-O3-H12 2°; O1-C2-C4-C5 4°; C6-N7-S8-H18 94°	2.28

O=C(O)N1CC[C@@H](S)CC1=O

conformer	shape	ΔE (kcal/mol)
1	O1-C2-O3-H12 179°; O1-C2-N4-C5 -1°; C6-C7-S8-H18 60°; hydrogen bond O3-H···O11 1.59 Å	0.00
2	O1-C2-O3-H12 -178°; O1-C2-N4-C5 3°; C6-C7-S8-H18 -179°; hydrogen bond O3-H···O11 1.59 Å	0.39
3	O1-C2-O3-H12 -179°; O1-C2-N4-C5 1°; C6-C7-S8-H18 70°; hydrogen bond O3-H···O11 1.59 Å	0.40
4	O1-C2-O3-H12 -180°; O1-C2-N4-C5 1°; C6-C7-S8-H18 -176°; hydrogen bond O3-H···O11 1.63 Å	1.55
5	O1-C2-O3-H12 180°; O1-C2-N4-C5 -2°; C6-C7-S8-H18 61°; hydrogen bond O3-H···O11 1.63 Å	2.00

O=C(O)N1CC[C@@H]([N+](=O)[O-])CC1=O

conformer	shape	ΔE (kcal/mol)
1	O1-C2-O3-H14 -178°; O1-C2-N4-C5 4°; C6-C7-N8-O9 100°; hydrogen bond O3-H···O13 1.60 Å	0.00
2	O1-C2-O3-H14 178°; O1-C2-N4-C5 -1°; C6-C7-N8-O9 -111°; hydrogen bond O3-H···O13 1.60 Å	0.97
3	O1-C2-O3-H14 179°; O1-C2-N4-C5 -1°; C6-C7-N8-O9 58°; hydrogen bond O3-H···O13 1.64 Å	1.46

O=C(O)N1CC[C@@H](c2ccccc2)CC1=O

conformer	shape	ΔE (kcal/mol)
1	O1-C2-O3-H17 -178°; O1-C2-N4-C5 2°; C6-C7-C8-C9 106°; hydrogen bond O3-H···O16 1.59 Å	0.00
2	O1-C2-O3-H17 178°; O1-C2-N4-C5 0°; C6-C7-C8-C9 -122°; hydrogen bond O3-H···O16 1.59 Å	0.03
3	O1-C2-O3-H17 180°; O1-C2-N4-C5 0°; C6-C7-C8-C9 58°; hydrogen bond O3-H···O16 1.62 Å	1.57
4	O1-C2-O3-H17 -179°; O1-C2-N4-C5 4°; C6-C7-C8-C9 77°; hydrogen bond O3-H···O16 1.62 Å	1.65